Heats of reaction (computed, gas phase, 298.15 K, from a machine-learned potential, ±3 kJ/mol)

reaction                                                                                 type                                             reaction enthalpy (kJ/mol)  Gibbs energy of reaction (kJ/mol)
2-ethylfuran, CCc1ccco1 + nitric acid, O[N+](=O)[O-] → CCc1occc1[N+](=O)[O-] + water, O  nitration of the aromatic ring with nitric acid  -121.0                      -114.5
2-ethylfuran, CCc1ccco1 + chlorine, ClCl → CCc1occc1Cl + hydrogen chloride, Cl           chlorination of the aromatic ring                -112.9                      -111.1